Computed conformers (isolated molecules, atoms numbered as in the SMILES, hydrogens last, ±0.1 kcal/mol):

**COC(=O)[C@@]12CCC[C@@H]1C[C@H](OC)C2**

conformer: shape | energy above the lowest (kcal/mol)
1: C1-O2-C3-O4 -1°; O2-C3-C5-C6 -178°; C10-C11-O12-C13 75° | 0.00
2: C1-O2-C3-O4 0°; O2-C3-C5-C6 -51°; C10-C11-O12-C13 72° | 0.05
3: C1-O2-C3-O4 1°; O2-C3-C5-C6 -27°; C10-C11-O12-C13 74° | 0.12
4: C1-O2-C3-O4 0°; O2-C3-C5-C6 43°; C10-C11-O12-C13 72° | 0.47
5: C1-O2-C3-O4 0°; O2-C3-C5-C6 44°; C10-C11-O12-C13 172° | 0.57

**COC(=O)[C@@]12CCC[C@H]1C[C@H](OC)C2**

1: C1-O2-C3-O4 1°; O2-C3-C5-C6 -17°; C10-C11-O12-C13 79° | 0.00
2: C1-O2-C3-O4 -1°; O2-C3-C5-C6 160°; C10-C11-O12-C13 79° | 0.23
3: C1-O2-C3-O4 0°; O2-C3-C5-C6 70°; C10-C11-O12-C13 76° | 1.23
4: C1-O2-C3-O4 0°; O2-C3-C5-C6 67°; C10-C11-O12-C13 174° | 1.50

**CSC[SiH2]C(C)=O**

1: C1-S2-C3-Si4 -111°; S2-C3-Si4-C5 60°; C3-Si4-C5-C6 -136° | 0.00
2: C1-S2-C3-Si4 160°; S2-C3-Si4-C5 -72°; C3-Si4-C5-C6 121° | 0.16
3: C1-S2-C3-Si4 -83°; S2-C3-Si4-C5 -67°; C3-Si4-C5-C6 130° | 0.33
4: C1-S2-C3-Si4 -180°; S2-C3-Si4-C5 180°; C3-Si4-C5-C6 180° | 0.49
5: C1-S2-C3-Si4 80°; S2-C3-Si4-C5 -170°; C3-Si4-C5-C6 -162° | 0.88

**CN(C)COC(=O)OCC(C)(C)C**

1: C1-N2-C4-O5 62°; N2-C4-O5-C6 100°; C4-O5-C6-O7 3°; O5-C6-O8-C9 -179°; C6-O8-C9-C10 179° | 0.00
2: C1-N2-C4-O5 61°; N2-C4-O5-C6 100°; C4-O5-C6-O7 2°; O5-C6-O8-C9 178°; C6-O8-C9-C10 -105° | 0.07
3: C1-N2-C4-O5 -65°; N2-C4-O5-C6 180°; C4-O5-C6-O7 0°; O5-C6-O8-C9 -180°; C6-O8-C9-C10 -180° | 0.43
4: C1-N2-C4-O5 65°; N2-C4-O5-C6 177°; C4-O5-C6-O7 0°; O5-C6-O8-C9 -178°; C6-O8-C9-C10 105° | 0.70
5: C1-N2-C4-O5 -65°; N2-C4-O5-C6 178°; C4-O5-C6-O7 179°; O5-C6-O8-C9 -180°; C6-O8-C9-C10 177° | 3.13